Distorted molecules, calculated positions (Å) and forces (kcal/mol/Å, ±0.2). Atoms in the order of the SMILES, hydrogens last

## CSNC(=S)NS(C)(=O)=O

Energy above the relaxed shape: 117.7 kcal/mol

atom x y z Fx Fy Fz
C1 -0.733 2.509 -1.727 21.0 57.6 67.6
S2 1.035 2.201 -1.343 -32.7 -12.1 11.0
N3 1.020 0.535 -1.553 51.9 -37.6 -94.4
C4 0.641 -0.686 -0.851 3.9 477.0 238.8
S5 0.579 -1.910 -1.436 -19.4 -421.7 -184.5
N6 0.289 -0.174 0.585 53.5 46.3 -68.4
S7 -0.659 -0.961 1.673 -140.7 43.6 -185.7
C8 0.321 -2.241 2.155 80.9 29.8 -38.9
O9 -1.849 -1.426 0.738 97.1 4.8 94.1
O10 -1.008 0.081 2.555 6.2 0.7 53.5
H11 -0.804 3.653 -1.573 -5.5 -37.8 15.4
H12 -1.007 2.503 -2.719 -7.1 -27.1 -52.9
H13 -1.329 1.889 -1.016 4.2 19.0 -19.0
H14 1.448 0.315 -2.585 -36.8 3.4 81.1
H15 0.358 0.948 0.580 -9.7 -77.1 13.4
H16 -0.278 -2.776 2.750 -40.0 -58.6 57.4
H17 0.599 -2.753 1.214 -6.5 2.4 13.4
H18 1.239 -1.802 2.618 -20.4 -12.7 -2.0

## CC#CCSCCO

Energy above the relaxed shape: 76.9 kcal/mol

atom x y z Fx Fy Fz
C1 2.183 1.155 2.332 116.0 60.4 100.2
C2 1.692 1.004 1.065 -57.2 -17.6 -128.5
C3 1.181 0.898 -0.062 19.8 16.7 11.1
C4 0.633 0.801 -1.506 -31.4 -127.8 130.4
S5 -1.235 1.076 -1.413 8.4 -43.1 17.6
C6 -1.725 -0.405 -0.176 87.4 192.8 51.9
C7 -1.359 -1.589 -0.617 -133.6 -220.7 -33.8
O8 -2.114 -2.076 -1.823 37.1 51.5 9.6
H9 1.577 0.869 3.146 -28.9 -8.8 14.1
H10 2.467 2.332 2.605 -16.8 -66.1 -21.0
H11 3.195 0.585 2.614 -44.2 24.9 -26.6
H12 0.842 1.568 -2.087 44.6 71.9 -65.8
H13 0.955 -0.305 -1.777 -20.3 58.0 -9.3
H14 -2.694 -0.219 -0.001 -79.7 10.6 13.8
H15 -1.073 -0.203 0.748 -26.4 3.8 -24.3
H16 -1.871 -2.364 0.098 29.9 26.9 -10.0
H17 -0.428 -1.888 -0.683 111.1 -17.7 -10.7
H18 -1.911 -1.271 -2.338 -15.8 -15.9 -18.6

## CC(C)(C)C1=CC1

Energy above the relaxed shape: 187.8 kcal/mol

atom x y z Fx Fy Fz
C1 0.876 0.354 -1.277 349.0 27.1 -80.6
C2 0.315 0.502 -0.155 -196.2 -87.3 324.2
C3 -0.717 1.535 0.031 128.9 137.1 21.8
C4 1.201 0.279 1.272 -47.4 -71.6 -107.9
C5 -0.844 -0.634 -0.002 323.0 91.1 -42.1
C6 -1.802 -1.267 0.139 -328.3 -192.6 2.5
C7 -0.761 -2.423 -0.084 -103.8 200.1 -130.1
H8 1.603 1.434 -1.348 -33.1 -57.9 -1.8
H9 1.692 -0.422 -1.551 -32.6 16.8 32.5
H10 0.428 0.434 -2.063 -136.5 20.8 -195.5
H11 -1.140 1.623 0.976 -24.8 -12.8 31.1
H12 -1.311 1.716 -0.774 -44.0 5.7 -48.1
H13 0.036 2.645 0.105 -47.4 -54.3 -10.5
H14 1.806 1.072 1.259 61.7 65.5 12.6
H15 1.685 -0.696 1.124 10.8 12.2 -5.3
H16 0.656 0.104 2.135 -36.5 11.3 32.7
H17 -3.058 -1.215 0.086 82.0 0.2 11.9
H18 -0.603 -2.952 -0.945 -1.5 -8.6 -59.0
H19 -0.483 -2.840 0.666 76.7 -102.8 211.5

## C=CC[C@H]1C=C(c2ccc(N)cc2)C1

Energy above the relaxed shape: 13.4 kcal/mol

atom x y z Fx Fy Fz
C1 2.752 -3.789 -1.586 0.2 0.0 0.1
C2 2.705 -3.438 -0.302 -0.1 -0.3 -0.2
C3 2.702 -2.028 0.195 0.1 0.5 0.3
C4 1.415 -1.689 0.938 0.4 0.1 0.2
C5 1.220 -0.245 1.344 0.4 -0.6 -0.1
C6 0.129 -0.069 0.571 -0.1 0.6 0.3
C7 -0.789 1.026 0.306 11.2 10.7 12.6
C8 -0.641 2.274 0.921 2.7 -21.9 -6.8
C9 -1.527 3.306 0.668 23.3 44.7 35.9
C10 -2.584 3.246 -0.150 -16.1 -161.9 -79.6
N11 -3.462 4.181 -0.507 -23.6 57.4 10.6
C12 -2.750 1.884 -0.835 18.0 46.3 32.7
C13 -1.856 0.854 -0.577 -19.0 14.6 -7.9
C14 0.151 -1.490 0.041 0.1 0.4 0.2
H15 2.736 -4.826 -1.888 -0.1 0.0 -0.1
H16 2.816 -3.043 -2.367 -0.1 0.1 -0.1
H17 2.639 -4.214 0.454 0.0 0.0 0.0
H18 2.825 -1.335 -0.642 -0.1 -0.2 0.1
H19 3.548 -1.873 0.871 -0.2 -0.1 0.0
H20 1.252 -2.407 1.747 -0.1 0.0 -0.2
H21 1.772 0.399 2.017 0.0 0.0 -0.1
H22 0.179 2.435 1.609 -0.8 0.7 -0.2
H23 -1.393 4.266 1.150 8.2 0.9 6.6
H24 -4.372 3.895 -0.826 4.3 -5.5 0.5
H25 -3.530 4.873 0.219 -7.2 11.6 -4.4
H26 -3.570 1.729 -1.525 -0.7 2.7 0.4
H27 -1.990 -0.102 -1.065 -0.7 -0.2 -0.6
H28 0.350 -1.593 -1.027 0.0 -0.1 -0.2
H29 -0.710 -2.105 0.306 -0.3 -0.3 0.0

## C#CC/C=[N+](\C)[O-]

Energy above the relaxed shape: 3.3 kcal/mol

atom x y z Fx Fy Fz
C1 2.095 -0.371 -1.686 -15.1 -4.9 1.9
C2 1.089 -0.788 -1.134 23.1 7.3 -12.6
C3 -0.108 -1.310 -0.434 10.7 54.3 -0.9
C4 -1.206 -0.255 -0.317 25.0 -17.4 4.4
N5 -1.121 0.778 0.475 4.5 -18.0 -11.3
C6 0.014 1.039 1.330 9.6 -9.9 31.6
O7 -2.029 1.631 0.549 -23.1 25.9 5.2
H8 2.939 -0.006 -2.264 -14.6 -6.3 12.7
H9 0.203 -1.624 0.540 1.5 -11.0 13.6
H10 -0.470 -2.123 -0.984 -14.7 -29.1 -13.9
H11 -2.100 -0.297 -0.894 -8.4 -1.1 -6.5
H12 0.369 2.029 1.122 2.5 9.3 -5.3
H13 -0.334 1.020 2.381 1.0 0.0 -15.0
H14 0.820 0.319 1.217 -2.0 0.9 -3.9

## C=CC/C=C/P(=O)(OC)OC

Energy above the relaxed shape: 168.7 kcal/mol

atom x y z Fx Fy Fz
C1 -0.066 -3.801 1.453 342.8 31.6 -12.3
C2 0.383 -2.669 1.908 13.5 110.8 57.7
C3 -0.594 -1.472 2.402 37.6 -72.1 -66.7
C4 -0.382 -0.366 1.465 -91.8 107.6 83.6
C5 0.231 -0.267 0.341 24.0 80.6 -82.7
P6 0.259 1.323 -0.760 -38.8 -26.3 179.5
O7 -0.580 2.253 0.011 18.9 23.6 -15.7
O8 -0.362 0.988 -2.065 52.8 -21.2 -96.4
C9 -1.677 0.952 -2.225 -141.4 4.0 54.0
O10 1.745 1.561 -1.022 43.1 -35.2 23.7
C11 2.327 2.708 -1.480 -423.9 106.0 -62.9
H12 -0.922 -3.991 1.498 -292.9 -79.1 2.5
H13 0.831 -4.450 1.259 -41.9 -5.3 -7.5
H14 1.498 -2.305 2.055 -51.6 -30.5 -15.6
H15 -0.336 -1.185 3.361 10.5 12.6 46.1
H16 -1.625 -1.813 2.384 -2.8 1.0 0.0
H17 -1.029 0.770 1.936 46.9 -77.1 -41.8
H18 0.828 -0.961 -0.114 27.1 -56.4 -14.6
H19 -2.217 1.882 -1.892 23.8 -6.8 -13.1
H20 -2.043 0.732 -3.204 12.2 -8.2 -17.0
H21 -2.200 0.252 -1.475 23.5 6.6 -27.5
H22 1.540 3.801 -1.077 74.9 -70.0 -5.3
H23 1.681 2.854 -2.607 62.0 -6.5 52.4
H24 3.208 2.758 -1.608 271.2 10.2 -20.5